Tautomers (calculated, isolated molecules, 298.15 K, ±1.7 kJ/mol)

{"tautomer_a": "NC(=O)C1COC(N)C1", "tautomer_b": "N=C(O)C1COC(N)C1", "delta_h_a_to_b_kj_per_mol": 46, "delta_g_a_to_b_kj_per_mol": 51, "b_at_equilibrium": "<1"}
{"tautomer_a": "NC(=O)C1COC(N)C1", "tautomer_b": "NC(O)=C1COC(N)C1", "delta_h_a_to_b_kj_per_mol": 101, "delta_g_a_to_b_kj_per_mol": 98, "b_at_equilibrium": "<1"}